**Conformers (computed, isolated molecules, atoms numbered as in the SMILES, hydrogens last, ±0.1 kcal/mol)**

**CCc1cccc([C@H](C)[C@@]2([C@H](O)[C@@H]3CC[C@@H](NC)CC3)CCN2)c1**

| conformer | shape | relative energy (kcal/mol) |
| --- | --- | --- |
| 1 | C1-C2-C3-C4 98°; C6-C7-C8-C9 65°; C7-C8-C10-C11 -54°; C8-C10-C11-O12 80°; C10-C11-O12-H38 -61°; C11 on C13 equatorial; N17 on C16 equatorial | 0.00 |
| 2 | C1-C2-C3-C4 -100°; C6-C7-C8-C9 -126°; C7-C8-C10-C11 -174°; C8-C10-C11-O12 172°; C10-C11-O12-H38 56°; C11 on C13 equatorial; N17 on C16 equatorial | 1.62 |
| 3 | C1-C2-C3-C4 -107°; C6-C7-C8-C9 -137°; C7-C8-C10-C11 55°; C8-C10-C11-O12 -174°; C10-C11-O12-H38 42°; hydrogen bond O12-H···N23 2.08 Å | 2.82 |
| 4 | C1-C2-C3-C4 89°; C6-C7-C8-C9 -122°; C7-C8-C10-C11 -158°; C8-C10-C11-O12 -146°; C10-C11-O12-H38 -75°; C11 on C13 equatorial; N17 on C16 equatorial | 3.60 |
| 5 | C1-C2-C3-C4 90°; C6-C7-C8-C9 50°; C7-C8-C10-C11 61°; C8-C10-C11-O12 -171°; C10-C11-O12-H38 40°; hydrogen bond O12-H···N23 2.05 Å | 5.75 |

**C[C@H]1CN[C@H](NC(=O)c2cccnc2)C[C@@H]2CC[C@@H]21**

| conformer | shape | relative energy (kcal/mol) |
| --- | --- | --- |
| 1 | N4-C5-N6-C7 64°; C5-N6-C7-O8 2°; N6-C7-C9-C10 -160° | 0.00 |
| 2 | N4-C5-N6-C7 157°; C5-N6-C7-O8 -5°; N6-C7-C9-C10 -163° | 0.12 |
| 3 | N4-C5-N6-C7 71°; C5-N6-C7-O8 7°; N6-C7-C9-C10 -157° | 0.17 |
| 4 | N4-C5-N6-C7 63°; C5-N6-C7-O8 1°; N6-C7-C9-C10 162° | 0.26 |
| 5 | N4-C5-N6-C7 62°; C5-N6-C7-O8 5°; N6-C7-C9-C10 -24° | 0.76 |

**C[C@H]1CN[C@@H](NC(=O)c2cccnc2)C[C@H]2CC[C@H]21**

| conformer | shape | relative energy (kcal/mol) |
| --- | --- | --- |
| 1 | N4-C5-N6-C7 -163°; C5-N6-C7-O8 1°; N6-C7-C9-C10 160° | 0.00 |
| 2 | N4-C5-N6-C7 -157°; C5-N6-C7-O8 -2°; N6-C7-C9-C10 -162° | 0.14 |
| 3 | N4-C5-N6-C7 -70°; C5-N6-C7-O8 -4°; N6-C7-C9-C10 -162° | 0.49 |
| 4 | N4-C5-N6-C7 -154°; C5-N6-C7-O8 -2°; N6-C7-C9-C10 26° | 0.96 |
| 5 | N4-C5-N6-C7 -160°; C5-N6-C7-O8 -9°; N6-C7-C9-C10 -160° | 2.15 |